# Computed isomers (isolated molecules, 298.15 K)

## C13H15FO (±0.011 eV)

isomer,ΔH relative to the lowest isomer listed (eV)
C=C[C@H](OC/C=C/F)c1ccc(C)cc1,0.000
C=C[C@H](OC/C=C\F)c1ccc(C)cc1,0.034

## C8H13NO2 (±0.009 eV)

isomer,ΔH relative to the lowest isomer listed (eV)
C=CCC/C(O)=C/NC(C)=O,0.000
C=CCC/C(O)=C\NC(C)=O,0.276

## C9H8Cl2 (±0.009 eV)

isomer,ΔH relative to the lowest isomer listed (eV)
Cc1ccc(Cl)cc1/C=C/Cl,0.000
Cc1ccc(Cl)cc1/C=C\Cl,0.034

## C6H9NO5S (±0.02 eV)

isomer,ΔH relative to the lowest isomer listed (eV)
CN(C)c1ccc(OS(=O)(=O)O)o1,0.000
COC(=O)/C=N/OC(=O)C[S@](C)=O,1.066
CS(=O)(=O)[C@H]1CC[C@H]([N+](=O)[O-])C1=O,1.616
C=C(CO/C=C/[N+](=O)[O-])S(C)(=O)=O,3.305